# Enthalpies of isomers, computed (isolated molecules, 298.15 K, ±1 kJ/mol)

## C9H20N2O2Si

isomer                         enthalpy above the lowest of these (kJ/mol)
CO/C(C[Si](C)(C)C)=N\CNC(C)=O  25
CO/C(C[Si](C)(C)C)=N/CNC(C)=O  0

## C12H19N5O3S4

isomer                                                     enthalpy above the lowest of these (kJ/mol)
CCO[C@@]1(C)SCS[C@@]2(C(=O)Nc3nnsn3)SCC[C@H](NO)[C@H]21    15
CCO[C@@]1(C)SCS[C@@]2(C(=O)Nc3nnsn3)SCC[C@@H](NO)[C@H]21   12
CCO[C@@]1(C)SCS[C@]2(C(=O)Nc3nnsn3)SCC[C@@H](NO)[C@@H]21   10
CCO[C@@]1(C)SCS[C@@]2(C(=O)Nc3nnsn3)SCC[C@@H](NO)[C@@H]21  0

## C3H5BrO3

isomer                   enthalpy above the lowest of these (kJ/mol)
O=C[C@@H](O)[C@H](O)Br   4
O=C[C@@H](O)[C@@H](O)Br  0